Bond dissociation enthalpies of NC(Br)C(=O)OCCl, calculated (isolated molecules, 298.15 K, ±1.9 kJ/mol)

{"bond": "N-H", "radicals_formed": "[NH]C(Br)C(=O)OCCl + hydrogen atom, [H]", "bond_dissociation_enthalpy_kj_per_mol": 439.0}
{"bond": "C-H", "radicals_formed": "NC(Br)C(=O)O[CH]Cl + hydrogen atom, [H]", "bond_dissociation_enthalpy_kj_per_mol": 413.9}
{"bond": "C-O", "radicals_formed": "NC(Br)[C]=O + [O]CCl", "bond_dissociation_enthalpy_kj_per_mol": 407.4}
{"bond": "C-C", "radicals_formed": "N[CH]Br + O=[C]OCCl", "bond_dissociation_enthalpy_kj_per_mol": 372.0}
{"bond": "C-O", "radicals_formed": "NC(Br)C([O])=O + [CH2]Cl", "bond_dissociation_enthalpy_kj_per_mol": 371.8}
{"bond": "C-H", "radicals_formed": "N[C](Br)C(=O)OCCl + hydrogen atom, [H]", "bond_dissociation_enthalpy_kj_per_mol": 364.0}
{"bond": "C-N", "radicals_formed": "amino radical, [NH2] + O=C([CH]Br)OCCl", "bond_dissociation_enthalpy_kj_per_mol": 355.2}
{"bond": "C-Cl", "radicals_formed": "[CH2]OC(=O)C(N)Br + chlorine atom, [Cl]", "bond_dissociation_enthalpy_kj_per_mol": 344.0}
{"bond": "C-Br", "radicals_formed": "N[CH]C(=O)OCCl + bromine atom, [Br]", "bond_dissociation_enthalpy_kj_per_mol": 223.0}